# Electron affinities of radicals, calculated (isolated molecules, 298.15 K, ±3 kJ/mol)

radical,anion,electron affinity (kJ/mol)
C=NC(=O)[CH]Cc1ccccc1,C=NC(=O)[CH-]Cc1ccccc1,215.0
O=CC[N]c1ncccc1NNC(=O)Oc1nn[nH]n1,O=CC[N-]c1ncccc1NNC(=O)Oc1nn[nH]n1,255.2
O=CCNc1ncccc1[N]NC(=O)Oc1nn[nH]n1,O=CCNc1ncccc1[N-]NC(=O)Oc1nn[nH]n1,231.8
O=CCNc1ncccc1N[N]C(=O)Oc1nn[nH]n1,O=CCNc1ncccc1N[N-]C(=O)Oc1nn[nH]n1,261.8
O=CCNc1ncccc1NNC(=O)OC1=N[N]N=N1,O=CCNc1ncccc1NNC(=O)Oc1nn[n-]n1,430.9
[CH2]C(=O)NCN(C)C(=O)CCc1ccccc1,[CH2-]C(=O)NCN(C)C(=O)CCc1ccccc1,186.9
CC(=O)[N]CN(C)C(=O)CCc1ccccc1,CC(=O)[N-]CN(C)C(=O)CCc1ccccc1,302.5
CC(=O)NCN(C)C(=O)[CH]Cc1ccccc1,CC(=O)NCN(C)C(=O)[CH-]Cc1ccccc1,201.9
C[Si](CF)(C[N+](=O)[O-])C1=N[N]C(C(F)(F)F)=N1,C[Si](CF)(C[N+](=O)[O-])c1n[n-]c(C(F)(F)F)n1,456.8